Computed geometry (isolated molecules, Å, at the energy minimum)

C(=C\[C@@]1(CC2CC2)CCNCN1)/C[C@@H]1CCc2cocc2O1, C18H26N2O2:

48
C(=C\[C@@]1(CC2CC2)CCNCN1)/C[C@@H]1CCc2cocc2O1 C18H26N2O2
H 0.310 3.682 1.473
H -1.122 2.875 -1.902
H -3.299 2.581 1.508
C 0.686 2.754 1.037
N -1.566 1.841 0.654
C -0.586 3.333 -1.065
H 2.065 -0.152 2.412
H -0.933 -0.474 0.052
H -1.418 -6.160 -2.399
H 2.781 -3.097 -1.397
C -0.277 -4.566 -1.332
H 2.223 -4.183 -0.128
H -2.118 1.300 -0.001
C 2.163 0.845 2.009
H -0.131 -1.862 -1.971
H 0.128 1.378 2.645
H 1.138 1.286 -1.345
C 0.287 1.049 -0.710
H 1.566 -5.233 -2.210
C -0.730 -3.843 -0.182
O -0.005 -2.913 0.488
C 0.567 -1.363 -1.293
H 0.362 3.715 -1.455
C -1.432 4.474 -0.502
H -2.679 -4.063 0.895
C -2.361 2.971 1.119
C 1.089 -2.388 -0.288
H -1.831 3.443 1.947
H 1.706 -1.876 0.450
H -3.283 3.633 -0.561
H 1.405 -1.001 -1.893
C -0.319 2.235 -0.013
H 2.856 2.833 2.716
C 2.223 1.997 2.976
O -2.322 -5.275 -0.765
C -0.110 -0.219 -0.605
C 0.995 1.777 2.138
H -1.696 5.174 -1.294
C 1.892 -3.518 -0.927
C -1.289 -5.418 -1.633
H 0.954 -3.726 -2.864
H 1.612 3.017 0.515
H 2.171 1.779 4.032
N -2.657 4.008 0.142
C -1.972 -4.297 0.124
H 2.758 0.915 1.109
C 1.062 -4.305 -1.944
H -0.865 5.039 0.240

Rotational constants (GHz): 0.481, 0.136, 0.122

C(=C\[C@@]1(CC2CC2)CCNCN1)/C[C@H]1CCc2cocc2O1, C18H26N2O2:

48
C(=C\[C@@]1(CC2CC2)CCNCN1)/C[C@H]1CCc2cocc2O1 C18H26N2O2
H 2.482 2.499 -2.682
C 2.961 0.230 2.672
C -1.463 0.060 0.943
H 3.381 1.732 4.247
H 1.404 -0.648 4.002
H 2.864 -1.594 -2.111
H -6.018 -1.867 -3.220
H 1.086 1.069 3.493
C 0.835 0.928 0.525
C 1.812 0.283 3.637
C -3.126 -1.854 -2.011
C 2.320 0.884 0.266
N 2.620 1.975 -0.682
O -3.684 0.108 0.172
H 1.106 1.591 -2.027
H 2.473 -1.289 0.345
H 3.718 0.016 4.755
H -2.617 -1.385 -2.856
C 2.201 1.671 -2.033
H 0.454 1.937 0.666
C 3.190 0.680 4.088
O -6.568 -0.481 -1.789
C -4.637 -0.252 -0.723
C -0.005 -0.100 0.636
H -2.081 0.451 -1.076
H -1.243 -1.923 -0.949
H 0.361 -1.112 0.502
H -2.643 -2.316 0.052
C -5.659 -1.293 -2.386
C 2.817 -0.463 -0.280
N 2.834 0.451 -2.525
H 3.625 2.114 -0.694
H 3.909 -0.455 -0.239
H 2.594 0.308 -3.498
H 4.115 1.398 1.310
H -1.763 -0.610 1.752
C -2.353 -0.225 -0.256
C 3.060 1.244 1.565
H -1.664 1.080 1.272
H 1.305 -0.826 -1.775
C -4.450 -1.200 -1.778
C -5.929 0.161 -0.766
C 2.395 -0.689 -1.726
H -3.239 -2.911 -2.248
H 3.335 -0.758 2.437
H -6.512 0.840 -0.176
C -2.282 -1.665 -0.748
H 2.677 2.206 1.916

Rotational constants (GHz): 0.501, 0.124, 0.109

CCO[C@@H](O)Cc1cnc([C@H](O)c2cn[nH]c2C)cn1, C13H18N4O3:

38
CCO[C@@H](O)Cc1cnc([C@H](O)c2cn[nH]c2C)cn1 C13H18N4O3
C 0.010 -2.340 2.411
H -1.726 -2.389 -4.887
C -1.022 -1.830 -4.273
O -0.496 0.299 -3.373
H -0.938 0.972 4.843
N -1.129 -1.934 4.136
C -0.244 -0.911 4.082
C 0.411 2.280 -2.513
O 2.799 -1.092 2.275
H -1.794 1.723 -1.580
C 1.637 -0.307 2.423
H -2.439 -0.303 -3.710
H 0.762 0.628 5.152
N -0.260 1.495 -0.311
H 0.189 3.331 -2.326
H -0.034 -1.902 -4.723
H -1.830 -2.095 4.835
H 1.273 2.222 -3.174
H -0.986 -2.286 -3.286
C 1.282 0.353 1.100
H -0.940 2.121 -4.195
H 1.830 0.506 3.136
C 0.521 -1.141 2.956
H -0.786 0.772 1.548
C -0.795 1.661 -3.213
H -1.499 0.080 -5.159
H 3.256 -0.747 1.496
N 2.259 0.443 0.202
C -1.454 -0.389 -4.169
H 2.767 1.100 -1.687
C 0.017 0.872 0.831
C 0.723 1.590 -1.218
C -0.228 0.183 5.093
H -0.481 -0.197 6.081
N -0.992 -2.822 3.131
O -1.986 1.875 -2.517
H 0.347 -2.870 1.536
C 1.975 1.048 -0.952

Rotational constants (GHz): 0.554, 0.170, 0.158

C[C@@H]1C[C@@H]1c1ccc(Cl)cc1, C10H11Cl:

22
C[C@@H]1C[C@@H]1c1ccc(Cl)cc1 C10H11Cl
H -1.830 0.540 2.851
H -0.090 0.267 2.731
C -0.886 1.617 1.252
C -0.288 -0.647 -1.437
H 3.166 -1.691 -0.068
C 2.199 -1.391 -0.447
C -0.222 1.493 -0.102
H -2.124 2.635 -0.308
C 0.280 -1.853 -1.838
H -1.179 -0.488 1.574
H -2.335 0.829 -0.211
C 1.616 -0.194 -0.057
H -1.251 -0.359 -1.835
H -0.716 2.558 1.757
H -0.230 -2.502 -2.534
H 2.139 0.450 0.640
C -1.002 0.418 2.153
Cl 2.237 -3.714 -1.827
C -1.710 1.686 -0.002
C 0.365 0.197 -0.542
C 1.520 -2.215 -1.336
H 0.343 2.362 -0.414

Rotational constants (GHz): 2.683, 0.459, 0.437

C[C@@H]1C[C@H]1c1ccc(Cl)cc1, C10H11Cl:

22
C[C@@H]1C[C@H]1c1ccc(Cl)cc1 C10H11Cl
C 0.244 -0.377 0.460
C 2.708 -1.309 1.389
H -3.020 1.938 -0.618
C -2.128 2.188 -1.194
H -1.669 3.064 -0.738
C -1.176 1.024 -1.214
C 0.517 -0.450 1.827
H -0.239 -0.140 2.536
H -2.780 -0.501 -1.265
H 1.063 -0.746 -1.498
H 1.941 -0.966 3.358
H -2.446 2.455 -2.201
C 1.239 -0.786 -0.431
Cl 4.238 -1.886 1.964
C 1.740 -0.912 2.298
H 3.231 -1.564 -0.672
H -1.753 0.376 0.805
C -1.067 0.138 0.002
H -0.240 1.194 -1.732
C 2.466 -1.250 0.023
H -1.160 -1.117 -1.829
C -1.707 -0.373 -1.269

Rotational constants (GHz): 3.356, 0.398, 0.380

S=C(CS)OCS, C3H6OS3:

13
S=C(CS)OCS C3H6OS3
C -0.062 -0.219 0.449
H 0.298 1.287 -2.352
C 0.391 1.351 -1.273
H 0.241 2.933 0.442
H -1.000 -1.568 1.810
S 0.994 0.439 1.505
H -1.815 -1.409 0.233
S -0.310 2.924 -0.777
H 1.036 -2.853 0.891
H 1.428 1.278 -0.961
S -0.018 -2.923 0.069
C -0.854 -1.457 0.742
O -0.329 0.216 -0.778

Rotational constants (GHz): 2.937, 0.744, 0.643